Geometry of CC(C)(C)NC(=O)NOC(F)(F)F, C6H11F3N2O2 (calculated, gas phase, Å, at the energy minimum):

Rotational constants (GHz): 1.473, 0.422, 0.378

24
CC(C)(C)NC(=O)NOC(F)(F)F
H -1.7839 0.7103 2.6317
C 1.0641 0.0660 -2.0086
H 3.2169 0.7398 -0.4355
H 2.3458 0.8176 1.1031
C -0.3526 0.0612 1.3962
H 0.9794 -2.2525 -0.5823
H 2.6631 -1.7154 -0.6661
H 1.9205 1.9227 -0.2150
H 1.7978 -1.6736 0.8777
N -1.7242 0.2121 1.7526
F -4.3622 -0.0492 1.4644
O 0.4292 -0.1722 2.2953
O -2.4806 0.9568 0.8018
C 2.2438 0.9099 0.0248
F -3.2381 -0.9220 -0.1402
C 1.6979 -1.5304 -0.1953
H -0.8412 0.3826 -0.5280
N -0.0859 0.1304 0.0836
H 2.0155 -0.0928 -2.5124
C -3.5741 0.2244 0.4376
F -4.2367 0.9632 -0.4331
H 0.3455 -0.6540 -2.4019
C 1.2404 -0.1089 -0.5066
H 0.7196 1.0740 -2.2438